Proton affinities (calculated, gas phase, 298.15 K, ±0.5 kcal/mol):

CC(=O)c1ccc2ccc(C(C)C)cc2n1:

| ion formed | atom | proton affinity (kcal/mol) |
| --- | --- | --- |
| CC(=O)c1ccc2ccc(C(C)C)cc2[nH+]1 | N | 230.3 |
| CC(=[OH+])c1ccc2ccc(C(C)C)cc2n1 | O | 214.5 |

C1Cc2nonc21:

| ion formed | atom | proton affinity (kcal/mol) |
| --- | --- | --- |
| C1Cc2[nH+]onc21 | N | 194.2 |